Tautomeric equilibria (computed, gas phase, 298.15 K, machine-learned potential, ±0.02 eV)

| tautomer A | tautomer B | ΔH (A to B) (eV) | ΔG (A to B) (eV) |
| --- | --- | --- | --- |
| C=C(O)Oc1nc(CO)c[nH]1 | CC(=O)Oc1nc(CO)c[nH]1 | -0.983 | -1.012 |
| CC(=O)Oc1ncc(CO)[nH]1 | CC(=O)Oc1nc(CO)c[nH]1 | -0.035 | -0.033 |
| C=C(O)Oc1ncc(CO)[nH]1 | CC(=O)Oc1nc(CO)c[nH]1 | -0.975 | -1.010 |
| CC(=O)Oc1ncc(Cc2ccccc2)[nH]1 | CC(=O)Oc1nc(Cc2ccccc2)c[nH]1 | -0.035 | -0.036 |
| C=C(O)Oc1nc(Cc2ccccc2)c[nH]1 | CC(=O)Oc1nc(Cc2ccccc2)c[nH]1 | -0.983 | -1.018 |
| C=C(O)Oc1ncc(Cc2ccccc2)[nH]1 | CC(=O)Oc1nc(Cc2ccccc2)c[nH]1 | -0.970 | -1.004 |
| C=C(O)Oc1ncc(Cl)[nH]1 | CC(=O)Oc1nc(Cl)c[nH]1 | -1.079 | -1.104 |
| CC(=O)Oc1ncc(Cl)[nH]1 | CC(=O)Oc1nc(Cl)c[nH]1 | -0.077 | -0.071 |
| C=C(O)Oc1nc(Cl)c[nH]1 | CC(=O)Oc1nc(Cl)c[nH]1 | -1.012 | -1.035 |
| C=C(O)Oc1nc(F)c[nH]1 | CC(=O)Oc1nc(F)c[nH]1 | -1.031 | -1.055 |
| CC(=O)Oc1ncc(F)[nH]1 | CC(=O)Oc1nc(F)c[nH]1 | -0.199 | -0.193 |
| CC(=O)OC1=NCC(=O)N1 | CC(=O)Oc1nc(O)c[nH]1 | 0.292 | 0.296 |
| CC(=O)OC1=NC(=O)CN1 | CC(=O)Oc1nc(O)c[nH]1 | 0.145 | 0.143 |
| C=C(O)Oc1nc(O)c[nH]1 | CC(=O)Oc1nc(O)c[nH]1 | -1.032 | -1.051 |
| C=C(O)OC1=NCC(O)=N1 | CC(=O)Oc1nc(O)c[nH]1 | -1.009 | -1.059 |
| C=C(O)c1cnc(Br)[nH]1 | CC(=O)c1c[nH]c(Br)n1 | -0.567 | -0.589 |
| CC(=O)C1C=NC(Br)=N1 | CC(=O)c1c[nH]c(Br)n1 | -0.865 | -0.868 |
| C=C(O)c1c[nH]c(Br)n1 | CC(=O)c1c[nH]c(Br)n1 | -0.492 | -0.524 |
| CC(=O)c1cnc(Br)[nH]1 | CC(=O)c1c[nH]c(Br)n1 | 0.064 | 0.070 |
| CC(O)=C1C=NC(C#N)=N1 | CC(=O)c1c[nH]c(C#N)n1 | -0.555 | -0.579 |
| C=C(O)C1C=NC(C#N)=N1 | CC(=O)c1c[nH]c(C#N)n1 | -1.506 | -1.524 |
| C=C(O)c1cnc(C#N)[nH]1 | CC(=O)c1c[nH]c(C#N)n1 | -0.526 | -0.549 |
| CC(=O)C1C=NC(C#N)=N1 | CC(=O)c1c[nH]c(C#N)n1 | -1.015 | -1.014 |
| C=C(O)C1=NC(=C(O)O)N=C1 | CC(=O)c1c[nH]c(C(=O)O)n1 | -1.369 | -1.409 |
| CC(=O)c1cnc(C(=O)O)[nH]1 | CC(=O)c1c[nH]c(C(=O)O)n1 | 0.030 | 0.035 |
| C=C(O)c1cnc(C(=O)O)[nH]1 | CC(=O)c1c[nH]c(C(=O)O)n1 | -0.530 | -0.553 |
| CC(O)=C1C=NC(C(=O)O)=N1 | CC(=O)c1c[nH]c(C(=O)O)n1 | -0.765 | -0.784 |